## Computed proton affinities (gas phase, 298.15 K, ±0.5 kcal/mol)

### Oc1ccc(Br)nn1

| ion formed | atom | proton affinity (kcal/mol) |
| --- | --- | --- |
| Oc1ccc(Br)[nH+]n1 | N | 214.3 |
| Oc1ccc(Br)n[nH+]1 | N | 211.3 |
| [OH2+]c1ccc(Br)nn1 | O | 163.7 |

### CN(C)C(N)C(=O)OCS

| ion formed | atom | proton affinity (kcal/mol) |
| --- | --- | --- |
| C[NH+](C)C(N)C(=O)OCS | N | 231.6 |
| CN(C)C([NH3+])C(=O)OCS | N | 221.5 |
| CN(C)C(N)C(=O)OC[SH2+] | S | 188.6 |

### CC(Cl)CCO

| ion formed | atom | proton affinity (kcal/mol) |
| --- | --- | --- |
| CC(Cl)CC[OH2+] | O | 194.6 |

### COCC(=O)C1CO1

| ion formed | atom | proton affinity (kcal/mol) |
| --- | --- | --- |
| COCC(=[OH+])C1CO1 | O | 201.5 |
| C[OH+]CC(=O)C1CO1 | O | 198.1 |
| COCC(=O)C1C[OH+]1 | O | 197.8 |

### c1ccc2cc(OCCC3CCOC3)ccc2c1

| ion formed | atom | proton affinity (kcal/mol) |
| --- | --- | --- |
| c1ccc2cc(OCCC3CC[OH+]C3)ccc2c1 | O | 214.2 |

### CCOC1(C(=O)Nc2cnc([Si](C)(C)C)[nH]2)CCCCC1

| ion formed | atom | proton affinity (kcal/mol) |
| --- | --- | --- |
| CCOC1(C(=O)Nc2c[nH+]c([Si](C)(C)C)[nH]2)CCCCC1 | N | 243.3 |
| CCOC1(C(=[OH+])Nc2cnc([Si](C)(C)C)[nH]2)CCCCC1 | O | 212.8 |

### CC(C)COC(=O)C(N)N(C)C

| ion formed | atom | proton affinity (kcal/mol) |
| --- | --- | --- |
| CC(C)COC(=O)C(N)[NH+](C)C | N | 233.8 |
| CC(C)COC(=O)C([NH3+])N(C)C | N | 223.8 |
| CC(C)COC(=[OH+])C(N)N(C)C | O | 213.4 |